Reaction enthalpies from bond strengths, calculated (gas phase, 298.15 K, bond dissociation enthalpies in kcal/mol, ±0.5 kcal/mol)

CC(C)(C)CCC(=O)O + ammonia, N -> methylamine, CN + CC(C)CCC(=O)O; broken C-C in CC(C)(C)CCC(=O)O 87.1, N-H in ammonia, N 107.2; formed C-N in methylamine, CN 84.2, C-H in CC(C)CCC(=O)O 97.0; ΔH 194.3 - 181.2 = 13.1 kcal/mol